## Reaction enthalpies from bond strengths, computed (isolated molecules, 298.15 K, bond dissociation enthalpies in kcal/mol, from a machine-learned potential, ±0.5 kcal/mol)

NCC(O)C(=O)OCO + CCl (chloromethane) -> CC(O)C(=O)OCO + NCCl: ΔH -3.9 kcal/mol
  broken: C-C in NCC(O)C(=O)OCO 70.3, C-Cl in CCl (chloromethane) 83.6
  formed: C-C in CC(O)C(=O)OCO 75.9, C-Cl in NCCl 81.9

NCCOC(=O)C(O)Br + C (methane) -> CC(=O)OCCN + OCBr: ΔH 4.1 kcal/mol
  broken: C-C in NCCOC(=O)C(O)Br 89.4, C-H in C (methane) 104.7
  formed: C-C in CC(=O)OCCN 94.0, C-H in OCBr 96.0

NCOC(=O)C(O)Br + Br (hydrogen bromide) -> NBr + COC(=O)C(O)Br: ΔH 26.8 kcal/mol
  broken: N-C in NCOC(=O)C(O)Br 92.1, Br-H in Br (hydrogen bromide) 87.2
  formed: N-Br in NBr 52.1, C-H in COC(=O)C(O)Br 100.4

NCOC(=O)C(O)C(=O)O + Cl (hydrogen chloride) -> NCl + COC(=O)C(O)C(=O)O: ΔH 33.7 kcal/mol
  broken: N-C in NCOC(=O)C(O)C(=O)O 92.7, Cl-H in Cl (hydrogen chloride) 103.0
  formed: N-Cl in NCl 61.3, C-H in COC(=O)C(O)C(=O)O 100.7

NCOC(=O)C(O)CN + S (hydrogen sulfide) -> NS + COC(=O)C(O)CN: ΔH 16.4 kcal/mol
  broken: N-C in NCOC(=O)C(O)CN 92.2, S-H in S (hydrogen sulfide) 90.9
  formed: N-S in NS 66.6, C-H in COC(=O)C(O)CN 100.1